## Bond dissociation enthalpy by substituent (calculated, isolated molecules, 298.15 K, ±0.5 kcal/mol)

| substituent | molecule | product | bond dissociation enthalpy (kcal/mol) |
| --- | --- | --- | --- |
| tert-butyl | CC(C)(C)CC(=O)NCC=O | CC(C)(C)CC(=O)[N]CC=O + [H] | 110.4 |
| formyl | O=CCNC(=O)CC=O | O=CC[N]C(=O)CC=O + [H] | 110.2 |
| trifluoromethyl | O=CCNC(=O)CC(F)(F)F | O=CC[N]C(=O)CC(F)(F)F + [H] | 111.7 |
| ethynyl | C#CCC(=O)NCC=O | C#CCC(=O)[N]CC=O + [H] | 112.5 |
| nitro | O=CCNC(=O)C[N+](=O)[O-] | O=CC[N]C(=O)C[N+](=O)[O-] + [H] | 109.9 |
| dimethylamino | CN(C)CC(=O)NCC=O | CN(C)CC(=O)[N]CC=O + [H] | 114.3 |
| H | CC(=O)NCC=O | CC(=O)[N]CC=O + [H] | 109.0 |
| carbamoyl | NC(=O)CC(=O)NCC=O | NC(=O)CC(=O)[N]CC=O + [H] | 110.9 |
| ethyl | CCCC(=O)NCC=O | CCCC(=O)[N]CC=O + [H] | 110.4 |
| silyl | O=CCNC(=O)C[SiH3] | O=CC[N]C(=O)C[SiH3] + [H] | 109.5 |
| isopropyl | CC(C)CC(=O)NCC=O | CC(C)CC(=O)[N]CC=O + [H] | 109.3 |
| acetyl | CC(=O)CC(=O)NCC=O | CC(=O)CC(=O)[N]CC=O + [H] | 112.2 |

| substituent | molecule | product | bond dissociation enthalpy (kcal/mol) |
| --- | --- | --- | --- |
| phenyl | c1ccc(-c2cnc(-c3ccccc3)nc2)cc1 | [c]1nc(-c2ccccc2)ncc1-c1ccccc1 + [H] | 105.5 |
| tert-butyl | CC(C)(C)c1ncc(-c2ccccc2)cn1 | CC(C)(C)c1n[c]c(-c2ccccc2)cn1 + [H] | 105.3 |
| chloro | Clc1ncc(-c2ccccc2)cn1 | Clc1n[c]c(-c2ccccc2)cn1 + [H] | 107.1 |
| H | c1ccc(-c2cncnc2)cc1 | [c]1ncncc1-c1ccccc1 + [H] | 106.2 |
| nitro | O=[N+]([O-])c1ncc(-c2ccccc2)cn1 | O=[N+]([O-])c1n[c]c(-c2ccccc2)cn1 + [H] | 107.7 |
| formyl | O=Cc1ncc(-c2ccccc2)cn1 | O=Cc1n[c]c(-c2ccccc2)cn1 + [H] | 106.2 |
| aminomethyl | NCc1ncc(-c2ccccc2)cn1 | NCc1n[c]c(-c2ccccc2)cn1 + [H] | 105.7 |
| mercapto | Sc1ncc(-c2ccccc2)cn1 | Sc1n[c]c(-c2ccccc2)cn1 + [H] | 106.5 |
| acetyl | CC(=O)c1ncc(-c2ccccc2)cn1 | CC(=O)c1n[c]c(-c2ccccc2)cn1 + [H] | 105.7 |
| methylsulfonyl | CS(=O)(=O)c1ncc(-c2ccccc2)cn1 | CS(=O)(=O)c1n[c]c(-c2ccccc2)cn1 + [H] | 107.3 |
| ethynyl | C#Cc1ncc(-c2ccccc2)cn1 | C#Cc1n[c]c(-c2ccccc2)cn1 + [H] | 106.2 |
| cyano | N#Cc1ncc(-c2ccccc2)cn1 | N#Cc1n[c]c(-c2ccccc2)cn1 + [H] | 107.3 |

| substituent | molecule | product | bond dissociation enthalpy (kcal/mol) |
| --- | --- | --- | --- |
| hydroxymethyl | CC(C)(C)c1nccc(CO)n1 | CC(C)(C)c1nc[c]c(CO)n1 + [H] | 114.7 |
| bromo | CC(C)(C)c1nccc(Br)n1 | CC(C)(C)c1nc[c]c(Br)n1 + [H] | 115.7 |
| acetamido | CC(=O)Nc1ccnc(C(C)(C)C)n1 | CC(=O)Nc1[c]cnc(C(C)(C)C)n1 + [H] | 115.5 |
| methoxycarbonyl | COC(=O)c1ccnc(C(C)(C)C)n1 | COC(=O)c1[c]cnc(C(C)(C)C)n1 + [H] | 116.3 |
| methylthio | CSc1ccnc(C(C)(C)C)n1 | CSc1[c]cnc(C(C)(C)C)n1 + [H] | 114.9 |
| methylsulfonyl | CC(C)(C)c1nccc(S(C)(=O)=O)n1 | CC(C)(C)c1nc[c]c(S(C)(=O)=O)n1 + [H] | 117.2 |
| ethyl | CCc1ccnc(C(C)(C)C)n1 | CCc1[c]cnc(C(C)(C)C)n1 + [H] | 114.2 |
| carbamoyl | CC(C)(C)c1nccc(C(N)=O)n1 | CC(C)(C)c1nc[c]c(C(N)=O)n1 + [H] | 117.0 |
| mercapto | CC(C)(C)c1nccc(S)n1 | CC(C)(C)c1nc[c]c(S)n1 + [H] | 114.9 |
| acetoxy | CC(=O)Oc1ccnc(C(C)(C)C)n1 | CC(=O)Oc1[c]cnc(C(C)(C)C)n1 + [H] | 114.8 |
| chloro | CC(C)(C)c1nccc(Cl)n1 | CC(C)(C)c1nc[c]c(Cl)n1 + [H] | 116.0 |
| trifluoromethyl | CC(C)(C)c1nccc(C(F)(F)F)n1 | CC(C)(C)c1nc[c]c(C(F)(F)F)n1 + [H] | 116.0 |